Calculated enthalpies of isomers (gas phase, 298.15 K, ±0.018 eV)

**C9H10ClNO**

isomer	ΔH relative to the lowest isomer listed (eV)
ClCC/N=C/Oc1ccccc1	0.384
Nc1ccc(/C=C/[C@H](O)Cl)cc1	0.010
C=C[C@H](N/C=C\Cl)c1ccco1	1.709
N[C@H](O)/C=C/c1ccc(Cl)cc1	0.126
Nc1ccc([C@H](O)/C=C/Cl)cc1	0.274
ClC/C=C/OCc1ccncc1	0.876
NC/C(O)=C/c1ccc(Cl)cc1	0.000
COc1ccc(/C=N/CCl)cc1	0.607
N/C=C/[C@H](O)c1ccc(Cl)cc1	0.249
C=C[C@H](Cl)N/C=C\c1ccco1	1.320
Nc1ccc(CO/C=C\Cl)cc1	0.676
N/C=C\OCc1ccc(Cl)cc1	0.672

**C14H24N2O4S2**

isomer	ΔH relative to the lowest isomer listed (eV)
CC(C)[C@H](S)N(c1cccc(O)c1CCO)[C@@H](C)S(N)(=O)=O	0.133
CC(C)[C@H](S)N(c1cccc(O)c1CCO)[C@H](C)S(N)(=O)=O	0.000